Computed acidities (isolated molecules, 298.15 K, from a machine-learned potential, ±2 kJ/mol):

CSCCC(C)C(N)=O:

| ion formed | atom | deprotonation enthalpy (kJ/mol) |
| --- | --- | --- |
| CSCCC(C)C([NH-])=O | N | 1491 |
| CSCC[C-](C)C(N)=O | C | 1557 |

C=CC(C(=O)O)S(C)=O:

| ion formed | atom | deprotonation enthalpy (kJ/mol) |
| --- | --- | --- |
| C=CC(C(=O)[O-])S(C)=O | O | 1388 |
| C=C[C-](C(=O)O)S(C)=O | C | 1408 |
| C=CC(C(=O)O)S([CH2-])=O | C | 1483 |

O=C(NCO)C(CBr)[N+](=O)[O-]:

| ion formed | atom | deprotonation enthalpy (kJ/mol) |
| --- | --- | --- |
| O=C(NCO)[C-](CBr)[N+](=O)[O-] | C | 1328 |
| O=C([N-]CO)C(CBr)[N+](=O)[O-] | N | 1394 |
| O=C(NC[O-])C(CBr)[N+](=O)[O-] | O | 1449 |

C=CC1CC(C)OC1=O:

| ion formed | atom | deprotonation enthalpy (kJ/mol) |
| --- | --- | --- |
| C=C[C-]1CC(C)OC1=O | C | 1470 |

C=CCC=NC(=O)CNC(C)=O:

| ion formed | atom | deprotonation enthalpy (kJ/mol) |
| --- | --- | --- |
| C=CCC=NC(=O)[CH-]NC(C)=O | C | 1456 |
| C=CCC=NC(=O)C[N-]C(C)=O | N | 1463 |
| C=CCC=NC(=O)CNC([CH2-])=O | C | 1534 |

CC(=O)C=CC(F)F:

| ion formed | atom | deprotonation enthalpy (kJ/mol) |
| --- | --- | --- |
| [CH2-]C(=O)C=CC(F)F | C | 1477 |